## Calculated electron affinities of radicals (gas phase, 298.15 K, from a machine-learned potential, ±2 kJ/mol)

| radical | anion | electron affinity (kJ/mol) |
| --- | --- | --- |
| C[C]1C(=O)NC(=O)C1c1ccncc1 | C[C-]1C(=O)NC(=O)C1c1ccncc1 | 225 |
| CC1C(=O)[N]C(=O)C1c1ccncc1 | CC1C(=O)[N-]C(=O)C1c1ccncc1 | 424 |
| CC1[C](c2ccncc2)C(=O)NC1=O | CC1C(=O)NC(=O)[C-]1c1ccncc1 | 267 |
| [C]#CC1CCCC(F)O1 | [C-]#CC1CCCC(F)O1 | 320 |
| O=C[CH]C(=O)Nc1cccc(Br)c1 | O=C[CH-]C(=O)Nc1cccc(Br)c1 | 325 |
| O=CCC(=O)[N]c1cccc(Br)c1 | O=CCC(=O)[N-]c1cccc(Br)c1 | 324 |
| CC(C)[CH]C(=O)N(C)CCC(=O)O | CC(C)[CH-]C(=O)N(C)CCC(=O)O | 239 |
| CC(C)CC(=O)N(C)C[CH]C(=O)O | CC(C)CC(=O)N(C)C[CH-]C(=O)O | 224 |
| CC(C)CC(=O)N(C)CCC([O])=O | CC(C)CC(=O)N(C)CCC(=O)[O-] | 365 |
| O=C([CH]Br)C=CCc1ccccc1 | O=C(C=CCc1ccccc1)[CH-]Br | 233 |
| COC(=O)[N]CCc1ccccc1 | COC(=O)[N-]CCc1ccccc1 | 271 |
| [CH2]C(=O)C1CC([N+](=O)[O-])CO1 | [CH2-]C(=O)C1CC([N+](=O)[O-])CO1 | 240 |
| CC(=O)[C]1CC([N+](=O)[O-])CO1 | CC(=O)[C-]1CC([N+](=O)[O-])CO1 | 159 |